Snake of single atoms of H, Na and O, Na4H4O4, calculated

Start (Å):
O (-0.03, -0.03, -0.15); H (0.89, 1.29, -0.07); Na (2.09, 2.11, 0.07); O (3.21, 1.15, 0.05); H (4.19, -0.15, 0.03); Na (4.96, -1.44, 0.03); O (6.32, -2.01, 0.03); H (7.36, -0.97, 0.01); Na (8.06, 0.34, 0.08); O (9.06, 1.72, -0.03); H (10.39, 1.90, -0.08); Na (11.53, 0.79, 0.10)

Relaxed: Na4H4O4
Energy released: 30.7 eV, ±2%

---

Stick-man of single atoms of S, S19

Start (Å):
S 2.43 0.03 -0.03
S 1.12 2.04 0.08
S -1.25 2.00 0.11
S -2.36 0.00 0.11
S -1.20 -2.09 0.07
S 1.20 -2.00 0.03
S -0.01 -4.71 -0.00
S 0.04 -7.16 -0.01
S 0.11 -9.54 -0.02
S -5.56 -3.02 0.04
S -3.29 -3.85 -0.02
S 3.49 -2.64 0.04
S 5.53 -1.25 0.09
S -3.98 -16.02 0.01
S -2.93 -14.08 -0.02
S -1.73 -12.29 -0.02
S 1.69 -12.29 0.09
S 2.84 -14.18 -0.03
S 3.96 -15.99 -0.06

Relaxed: S4, 3 S3 and 3 S2
Energy released: 394 kcal/mol, ±2%

Relaxed positions (Å):
S (0.92, -1.32, -0.39); S (0.26, -0.91, 1.35); S (-1.85, -1.08, 1.20); S (-2.18, -1.56, -0.61); S (-2.58, -5.08, 0.79); S (-0.66, -4.43, 0.33); S (-0.94, -6.26, 1.27); S (0.78, -9.47, 2.05); S (0.22, -9.68, 0.25); S (-4.56, -7.87, 1.71); S (-2.99, -8.92, 1.86); S (2.47, -6.50, 0.76); S (2.68, -4.74, 0.08); S (-2.45, -8.50, -1.82); S (-1.35, -6.95, -2.05); S (0.50, -7.26, -2.45); S (4.12, -7.58, -2.37); S (3.56, -9.26, -1.65); S (4.16, -9.68, 0.12)